Calculated bonds broken and formed (gas phase, 298.15 K, bond dissociation enthalpies in kJ/mol, machine-learned potential, ±2 kJ/mol):

FC=Cc1ccsc1 + methane (C) -> Cc1ccsc1 + C=CF: ΔH 27 kJ/mol
  broken: C-C in FC=Cc1ccsc1 514, C-H in methane (C) 438
  formed: C-C in Cc1ccsc1 443, C-H in C=CF 482